Geometry (calculated, gas phase, Å, at the energy minimum)

26
C10H11NO3S
H -4.3512 3.0009 0.3933
C 1.5990 -1.7032 1.0043
O 1.8571 -0.1286 -0.8209
H 5.3422 -1.2490 -1.1613
H 2.2266 -1.6970 1.8901
C -1.2515 1.1091 -0.7181
C -3.4759 2.4448 0.0831
C 0.2632 -1.0911 1.3181
H -0.8382 2.9575 -1.7246
H -0.3387 0.6322 -1.0456
O 3.5799 -1.4263 -0.2007
C 2.3228 -0.9782 -0.1085
O -0.6240 -1.4475 0.3898
H 1.4619 -2.7374 0.6838
C -1.5305 2.4204 -1.0891
H -2.2964 -1.1204 1.5546
C 4.3541 -0.8121 -1.2406
H -2.5395 -1.6393 -0.1311
C -1.9712 -0.9818 0.5238
C -2.1528 0.4508 0.1070
H -4.0143 0.6793 1.1749
N -2.6191 3.0931 -0.7109
C -3.2885 1.1404 0.5179
H 3.9144 -1.0255 -2.2109
H 4.3932 0.2632 -1.0931
S -0.0228 -0.1542 2.6148
SMILES: COC(=O)CC(=S)OCc1ccncc1